## Conformers (calculated, isolated molecules, atoms numbered as in the SMILES, hydrogens last, ±0.1 kcal/mol)

### C=C(C#N)/C=C\NC(C)=O

| conformer | shape | energy above the lowest (kcal/mol) |
| --- | --- | --- |
| 1 | C1-C2-C5-C6 -180°; C5-C6-N7-C8 180°; C6-N7-C8-C9 -178°; hydrogen bond N7-H···N4 2.29 Å | 0.00 |
| 2 | C1-C2-C5-C6 -179°; C5-C6-N7-C8 180°; C6-N7-C8-C9 0° | 3.60 |
| 3 | C1-C2-C5-C6 -40°; C5-C6-N7-C8 -177°; C6-N7-C8-C9 173° | 4.29 |
| 4 | C1-C2-C5-C6 -41°; C5-C6-N7-C8 -176°; C6-N7-C8-C9 177° | 4.35 |
| 5 | C1-C2-C5-C6 39°; C5-C6-N7-C8 177°; C6-N7-C8-C9 5° | 5.81 |

### C=C(C#N)/C=C/OC(C)=O

| conformer | shape | energy above the lowest (kcal/mol) |
| --- | --- | --- |
| 1 | C1-C2-C5-C6 -180°; C5-C6-O7-C8 180°; C6-O7-C8-C9 -180° | 0.00 |
| 2 | C1-C2-C5-C6 -180°; C5-C6-O7-C8 2°; C6-O7-C8-C9 -180° | 2.34 |
| 3 | C1-C2-C5-C6 -36°; C5-C6-O7-C8 -180°; C6-O7-C8-C9 -178° | 2.79 |
| 4 | C1-C2-C5-C6 180°; C5-C6-O7-C8 -179°; C6-O7-C8-C9 0° | 5.58 |
| 5 | C1-C2-C5-C6 -41°; C5-C6-O7-C8 -15°; C6-O7-C8-C9 179° | 6.03 |

### C=C(C#N)/C=C\OC(C)=O

| conformer | shape | energy above the lowest (kcal/mol) |
| --- | --- | --- |
| 1 | C1-C2-C5-C6 180°; C5-C6-O7-C8 179°; C6-O7-C8-C9 180° | 0.00 |
| 2 | C1-C2-C5-C6 1°; C5-C6-O7-C8 180°; C6-O7-C8-C9 180° | 1.36 |

### C=C(C)C(=C)/C=C/C#CC

| conformer | shape | energy above the lowest (kcal/mol) |
| --- | --- | --- |
| 1 | C1-C2-C4-C5 -171°; C2-C4-C6-C7 -137° | 0.00 |
| 2 | C1-C2-C4-C5 69°; C2-C4-C6-C7 11° | 0.14 |
| 3 | C1-C2-C4-C5 70°; C2-C4-C6-C7 12° | 0.15 |
| 4 | C1-C2-C4-C5 -46°; C2-C4-C6-C7 144° | 1.99 |
| 5 | C1-C2-C4-C5 -44°; C2-C4-C6-C7 -142° | 2.68 |